# Calculated bond dissociation enthalpies (isolated molecules, 298.15 K, ±1.9 kJ/mol)

## FC(F)n1cccc1

bond: radicals formed; bond dissociation enthalpy (kJ/mol)
- C-F: [F] + F[CH]n1cccc1; 490
- C-N: F[CH]F + C1=C[N]C=C1; 355
- C-H: F[C](F)n1cccc1 + [H]; 417
- C-H: FC(F)n1[c]ccc1 + [H]; 505
- C-H: FC(F)n1c[c]cc1 + [H]; 500

## FCn1cccc1

- C-F: [F] + [CH2]n1cccc1; 451
- C-N: [CH2]F + C1=C[N]C=C1; 353
- C-H: F[CH]n1cccc1 + [H]; 412
- C-H: FCn1[c]ccc1 + [H]; 503
- C-H: FCn1c[c]cc1 + [H]; 500

## Fn1cccc1

- F-N: [F] + C1=C[N]C=C1; 226
- C-H: Fn1[c]ccc1 + [H]; 510
- C-H: Fn1c[c]cc1 + [H]; 499

## N#CCn1cccc1

- C-C: [C]#N + [CH2]n1cccc1; 452
- C-N: [CH2]C#N + C1=C[N]C=C1; 284
- C-H: N#C[CH]n1cccc1 + [H]; 349
- C-H: N#CCn1[c]ccc1 + [H]; 503
- C-H: N#CCn1c[c]cc1 + [H]; 500